# Enthalpies of isomers (calculated, gas phase, 298.15 K)

## C14H26N2 (±0.011 eV)

isomer: ΔH relative to the lowest isomer listed (eV)
CN([C@H]1CCCCN1)[C@@H]1CC[C@H]2CCC[C@H]21: 0.000
CN([C@H]1CCCCN1)[C@H]1CC[C@H]2CCC[C@@H]21: 0.352
CN([C@H]1CCCCN1)[C@H]1CC[C@@H]2CCC[C@H]21: 0.436
CN([C@H]1CCCCN1)[C@@H]1CC[C@H]2CCC[C@@H]21: 0.507

## C16H14F2N2 (±0.04 eV)

FC(F)n1ccc(CNc2cccc3ccccc23)c1: 0.000
Cc1cccc2cn(Cc3ccc(C(F)F)cc3)nc12: 0.203

## C6H10O3 (±0.008 eV)

O=C(O)[C@H]1CC[C@@H]1CO: 0.000
O=C(O)[C@H]1CC[C@H]1CO: 0.005

## C16H21FN2O3S (±0.014 eV)

CC(=O)N[C@H]1CC[C@@H]2CCN[C@H]2[C@@H]1C(=O)Cc1c(S)coc1F: 0.000
CC(=O)N[C@H]1CC[C@H]2CCN[C@H]2[C@@H]1C(=O)Cc1c(S)coc1F: 0.037
CC(=O)N[C@H]1CC[C@@H]2CCN[C@H]2[C@H]1C(=O)Cc1c(S)coc1F: 0.074
CC(=O)N[C@H]1CC[C@H]2CCN[C@@H]2[C@H]1C(=O)Cc1c(S)coc1F: 0.190

## C16H26F2O2 (±0.013 eV)

CC[C@]12[C@@H](CCCC[C@H]1C(=O)OC)CCC[C@@H]2C(F)F: 0.000
CC[C@]12[C@@H](CCCC[C@H]1C(=O)OC)CCC[C@H]2C(F)F: 0.097
CC[C@]12[C@H](CCCC[C@@H]1C(=O)OC)CCC[C@@H]2C(F)F: 0.100
CC[C@]12[C@H](CCCC[C@H]1C(=O)OC)CCC[C@@H]2C(F)F: 0.218

## C7H9BrO3 (±0.02 eV)

O=C(O)[C@H]1C[C@H](Br)CCC1=O: 0.000
O=C(O)[C@H]1CCC(=O)[C@H](Br)C1: 0.042
CC(=O)CC(=O)CCC(=O)Br: 0.664
COC(=O)[C@H]1CC[C@H](Br)C1=O: 0.685

## C13H16O (±0.03 eV)

CC[C@H]1CC[C@H](c2ccccc2)C1=O: 0.000
C=C(/C=C/C(C)C)Oc1ccccc1: 1.338

## C5H8ClNO3 (±0.009 eV)

NC(=O)[C@H]1C[C@]1(O)OCCl: 0.000
NC(=O)[C@H]1C[C@@]1(O)OCCl: 0.252